## Reaction energies, computed (isolated molecules, 298.15 K, machine-learned potential, ±0.6 kcal/mol)

{"reaction": "CC(=O)C(=O)C[N+](=O)[O-] + C#N (hydrogen cyanide) = CC(O)(C#N)C(=O)C[N+](=O)[O-]", "type": "addition of hydrogen cyanide to the carbonyl group", "delta_h_kcal_per_mol": -9.6, "delta_g_kcal_per_mol": 1.9}